Tautomeric equilibria (calculated, gas phase, 298.15 K, ±0.7 kcal/mol):

tautomer A: tautomer B; ΔH (A to B) (kcal/mol); ΔG (A to B) (kcal/mol); B at equilibrium (%)
CC(O)=Nc1ccc2ccc(C(F)(F)F)nc2c1: CC(=O)Nc1ccc2ccc(C(F)(F)F)nc2c1; -9.4; -10.0; >99
C=C(O)Nc1ccc2ccc(C(F)(F)F)nc2c1: CC(=O)Nc1ccc2ccc(C(F)(F)F)nc2c1; -23.5; -24.2; >99
C=C(O)N=c1ccc2ccc(C(F)(F)F)[nH]c-2c1: CC(=O)Nc1ccc2ccc(C(F)(F)F)nc2c1; -45.4; -46.1; >99
CC(=O)N=c1ccc2ccc(C(F)(F)F)[nH]c-2c1: CC(=O)Nc1ccc2ccc(C(F)(F)F)nc2c1; -28.4; -28.4; >99
C=C(O)N=c1ccc2ccc(C(N)=O)cc2[nH]1: CC(=O)Nc1ccc2ccc(C(N)=O)cc2n1; -28.5; -29.4; >99
CC(=O)N=c1ccc2ccc(C(N)=O)cc2[nH]1: CC(=O)Nc1ccc2ccc(C(N)=O)cc2n1; -5.3; -5.7; >99
CC(=O)N=c1ccc2ccc(C(=N)O)cc2[nH]1: CC(=O)Nc1ccc2ccc(C(N)=O)cc2n1; -16.7; -17.4; >99
CC(O)=Nc1ccc2ccc(C(N)=O)cc2n1: CC(=O)Nc1ccc2ccc(C(N)=O)cc2n1; -5.4; -6.2; >99
C=C(O)N=c1ccc2ccc(C(N)=O)[nH]c-2c1: CC(=O)Nc1ccc2ccc(C(N)=O)nc2c1; -45.6; -46.3; >99
CC(O)=Nc1ccc2ccc(C(=N)O)nc2c1: CC(=O)Nc1ccc2ccc(C(N)=O)nc2c1; -23.1; -24.1; >99
C=C(O)N=c1ccc2ccc(C(=N)O)[nH]c-2c1: CC(=O)Nc1ccc2ccc(C(N)=O)nc2c1; -59.0; -60.1; >99
CC(O)=Nc1ccc2ccc(C(N)=O)nc2c1: CC(=O)Nc1ccc2ccc(C(N)=O)nc2c1; -9.5; -10.1; >99
CC(=O)N=c1ccc2ccc(C)cc2[nH]1: CC(=O)Nc1ccc2ccc(C)cc2n1; -4.6; -4.8; >99
C=C(O)Nc1ccc2ccc(C)cc2n1: CC(=O)Nc1ccc2ccc(C)cc2n1; -19.9; -20.7; >99
CC(O)=Nc1ccc2ccc(C)cc2n1: CC(=O)Nc1ccc2ccc(C)cc2n1; -5.1; -5.9; >99
C=C(O)N=c1ccc2ccc(C)cc2[nH]1: CC(=O)Nc1ccc2ccc(C)cc2n1; -29.5; -30.1; >99
C=C(O)N=c1ccc2ccc(C)[nH]c-2c1: CC(=O)Nc1ccc2ccc(C)nc2c1; -42.9; -44.1; >99
CC(=O)N=c1ccc2ccc(C)[nH]c-2c1: CC(=O)Nc1ccc2ccc(C)nc2c1; -25.1; -25.6; >99
C=C(O)Nc1ccc2ccc(C)nc2c1: CC(=O)Nc1ccc2ccc(C)nc2c1; -23.8; -24.5; >99
C=C1CC=c2ccc(NC(=C)O)cc2=N1: CC(=O)Nc1ccc2ccc(C)nc2c1; -64.7; -65.7; >99
C=C(O)N=c1ccc2ccc(C=O)[nH]c-2c1: CC(=O)Nc1ccc2ccc(C=O)nc2c1; -41.7; -42.6; >99
CC(=O)N=c1ccc2ccc(C=O)[nH]c-2c1: CC(=O)Nc1ccc2ccc(C=O)nc2c1; -24.9; -25.1; >99
C=C(O)Nc1ccc2ccc(C=O)nc2c1: CC(=O)Nc1ccc2ccc(C=O)nc2c1; -23.7; -24.3; >99
CC(O)=Nc1ccc2ccc(C=O)nc2c1: CC(=O)Nc1ccc2ccc(C=O)nc2c1; -9.5; -10.0; >99
CC(O)=Nc1ccc2ccc(CO)cc2n1: CC(=O)Nc1ccc2ccc(CO)cc2n1; -5.3; -6.1; >99
C=C(O)N=c1ccc2ccc(CO)cc2[nH]1: CC(=O)Nc1ccc2ccc(CO)cc2n1; -29.9; -30.5; >99
C=C(O)Nc1ccc2ccc(CO)cc2n1: CC(=O)Nc1ccc2ccc(CO)cc2n1; -20.0; -20.9; >99
CC(=O)N=c1ccc2ccc(CO)cc2[nH]1: CC(=O)Nc1ccc2ccc(CO)cc2n1; -11.6; -11.8; >99
CC(O)=Nc1ccc2ccc(Cl)cc2n1: CC(=O)Nc1ccc2ccc(Cl)cc2n1; -5.5; -6.3; >99
C=C(O)Nc1ccc2ccc(Cl)cc2n1: CC(=O)Nc1ccc2ccc(Cl)cc2n1; -20.2; -21.0; >99
CC(=O)N=c1ccc2ccc(Cl)cc2[nH]1: CC(=O)Nc1ccc2ccc(Cl)cc2n1; -5.3; -5.8; >99
C=C(O)N=c1ccc2ccc(Cl)cc2[nH]1: CC(=O)Nc1ccc2ccc(Cl)cc2n1; -29.5; -30.2; >99
CC(=O)N=c1ccc2ccc(F)cc2[nH]1: CC(=O)Nc1ccc2ccc(F)cc2n1; -5.3; -5.8; >99
CC(O)=Nc1ccc2ccc(F)cc2n1: CC(=O)Nc1ccc2ccc(F)cc2n1; -5.5; -6.3; >99
C=C(O)Nc1ccc2ccc(F)cc2n1: CC(=O)Nc1ccc2ccc(F)cc2n1; -20.1; -21.0; >99
C=C(O)N=c1ccc2ccc(F)cc2[nH]1: CC(=O)Nc1ccc2ccc(F)cc2n1; -29.6; -30.4; >99
C=C(O)Nc1ccc2ccc(F)nc2c1: CC(=O)Nc1ccc2ccc(F)nc2c1; -23.8; -24.5; >99
C=C(O)N=c1ccc2ccc(F)[nH]c-2c1: CC(=O)Nc1ccc2ccc(F)nc2c1; -50.3; -51.0; >99
CC(=O)N=c1ccc2ccc(F)[nH]c-2c1: CC(=O)Nc1ccc2ccc(F)nc2c1; -32.9; -32.9; >99
CC(O)=Nc1ccc2ccc(F)nc2c1: CC(=O)Nc1ccc2ccc(F)nc2c1; -9.7; -10.2; >99
CC(=O)N=c1ccc2ccc(N)cc2[nH]1: CC(=O)Nc1ccc2ccc(N)cc2n1; -4.2; -4.6; >99
C=C(O)Nc1ccc2ccc(=N)cc-2[nH]1: CC(=O)Nc1ccc2ccc(N)cc2n1; -53.3; -53.8; >99
CC(O)=Nc1ccc2ccc(N)cc2n1: CC(=O)Nc1ccc2ccc(N)cc2n1; -5.0; -5.8; >99
CC(O)=Nc1ccc2ccc(=N)cc-2[nH]1: CC(=O)Nc1ccc2ccc(N)cc2n1; -38.3; -38.9; >99
C=C(O)Nc1ccc2ccc(=N)[nH]c2c1: CC(=O)Nc1ccc2ccc(N)nc2c1; -32.7; -33.2; >99
CC(O)=Nc1ccc2ccc(=N)[nH]c2c1: CC(=O)Nc1ccc2ccc(N)nc2c1; -19.5; -19.9; >99
CC(O)=Nc1ccc2ccc(N)nc2c1: CC(=O)Nc1ccc2ccc(N)nc2c1; -9.7; -10.2; >99
CC(=O)Nc1ccc2ccc(=N)[nH]c2c1: CC(=O)Nc1ccc2ccc(N)nc2c1; -8.5; -8.4; >99